Calculated conformers (isolated molecules, atoms numbered as in the SMILES, hydrogens last, from a machine-learned potential, ±0.4 kJ/mol)

**O=C(O)C(=O)Cc1ccncc1**

conformer	shape	relative energy (kJ/mol)
1	O1-C2-O3-H13 -179°; O1-C2-C4-O5 177°; C2-C4-C6-C7 -82°; C4-C6-C7-C8 -84°; hydrogen bond O3-H···O5 2.03 Å	0.00
2	O1-C2-O3-H13 -180°; O1-C2-C4-O5 180°; C2-C4-C6-C7 -180°; C4-C6-C7-C8 89°; hydrogen bond O3-H···O5 2.03 Å	3.22
3	O1-C2-O3-H13 0°; O1-C2-C4-O5 -164°; C2-C4-C6-C7 75°; C4-C6-C7-C8 -103°	10.12

**O/N=C\c1c(Cc2ccc3cnoc3c2)cccc1B(O)O**

conformer	shape	relative energy (kJ/mol)
1	H23-O1-N2-C3 -179°; N2-C3-C4-C5 -79°; C4-C5-C6-C7 -70°; C5-C6-C7-C8 -56°; C18-C19-B20-O21 163°	0.00
2	H23-O1-N2-C3 -179°; N2-C3-C4-C5 -80°; C4-C5-C6-C7 -66°; C5-C6-C7-C8 144°; C18-C19-B20-O21 163°	0.42
3	H23-O1-N2-C3 179°; N2-C3-C4-C5 68°; C4-C5-C6-C7 138°; C5-C6-C7-C8 -67°; C18-C19-B20-O21 -158°	4.28
4	H23-O1-N2-C3 -177°; N2-C3-C4-C5 98°; C4-C5-C6-C7 -76°; C5-C6-C7-C8 -52°; C18-C19-B20-O21 -22°	21.60

**CN(C)[C@]12CCCN[C@H]1[C@H](F)CCC2**

conformer	shape	relative energy (kJ/mol)
1	C1-N2-C4-C5 -73°; N2 on C4 axial; C14 on C4 equatorial; C10 on C9 axial; N2 on C4 equatorial; C5 on C4 axial; N8 on C9 equatorial; F11 on C10 equatorial	0.00
2	C1-N2-C4-C5 163°; N2 on C4 axial; C14 on C4 equatorial; C10 on C9 axial; N2 on C4 equatorial; C5 on C4 axial; N8 on C9 equatorial; F11 on C10 equatorial	12.01
3	C1-N2-C4-C5 -176°	26.42
4	C1-N2-C4-C5 -67°	30.35